Calculated bond strengths (isolated molecules, 298.15 K, ±2 kJ/mol)

CC(C)c1ccc(-c2ccccc2)cn1:

bond: radicals formed, bond dissociation enthalpy (kJ/mol)
C-C: CC(C)c1cc[c]cn1 + phenyl radical ([c]1ccccc1), 496.7
C-H: CC(C)c1ccc(-c2cc[c]cc2)cn1 + hydrogen atom ([H]), 472.8
C-H: CC(C)c1ccc(-c2c[c]ccc2)cn1 + hydrogen atom ([H]), 471.5
C-H: CC(C)c1[c]cc(-c2ccccc2)cn1 + hydrogen atom ([H]), 471.2
C-H: CC(C)c1ccc(-c2[c]cccc2)cn1 + hydrogen atom ([H]), 471.0
C-H: CC(C)c1c[c]c(-c2ccccc2)cn1 + hydrogen atom ([H]), 467.8
C-H: CC(C)c1ccc(-c2ccccc2)[c]n1 + hydrogen atom ([H]), 443.9
C-H: [CH2]C(C)c1ccc(-c2ccccc2)cn1 + hydrogen atom ([H]), 427.2
C-C: isopropyl radical (C[CH]C) + [c]1ccc(-c2ccccc2)cn1, 411.4
C-H: C[C](C)c1ccc(-c2ccccc2)cn1 + hydrogen atom ([H]), 359.3
C-C: methyl radical ([CH3]) + C[CH]c1ccc(-c2ccccc2)cn1, 320.0

CC(C)c1ccc(-c2ccccc2)nc1:

C-C: CC(C)c1cc[c]nc1 + phenyl radical ([c]1ccccc1), 478.1
C-H: CC(C)c1ccc(-c2cc[c]cc2)nc1 + hydrogen atom ([H]), 472.1
C-H: CC(C)c1ccc(-c2c[c]ccc2)nc1 + hydrogen atom ([H]), 470.5
C-H: CC(C)c1ccc(-c2[c]cccc2)nc1 + hydrogen atom ([H]), 465.7
C-H: CC(C)c1[c]cc(-c2ccccc2)nc1 + hydrogen atom ([H]), 465.6
C-H: CC(C)c1c[c]c(-c2ccccc2)nc1 + hydrogen atom ([H]), 465.5
C-H: CC(C)c1[c]nc(-c2ccccc2)cc1 + hydrogen atom ([H]), 446.3
C-C: isopropyl radical (C[CH]C) + [c]1ccc(-c2ccccc2)nc1, 427.2
C-H: [CH2]C(C)c1ccc(-c2ccccc2)nc1 + hydrogen atom ([H]), 425.3
C-H: C[C](C)c1ccc(-c2ccccc2)nc1 + hydrogen atom ([H]), 360.1
C-C: methyl radical ([CH3]) + C[CH]c1ccc(-c2ccccc2)nc1, 316.7

CC(C)c1ccc(Br)nc1:

C-H: CC(C)c1c[c]c(Br)nc1 + hydrogen atom ([H]), 476.9
C-H: CC(C)c1[c]cc(Br)nc1 + hydrogen atom ([H]), 467.3
C-H: CC(C)c1[c]nc(Br)cc1 + hydrogen atom ([H]), 449.9
C-C: isopropyl radical (C[CH]C) + Brc1cc[c]cn1, 429.7
C-H: [CH2]C(C)c1ccc(Br)nc1 + hydrogen atom ([H]), 425.6
C-H: C[C](C)c1ccc(Br)nc1 + hydrogen atom ([H]), 363.9
C-Br: CC(C)c1cc[c]nc1 + bromine atom ([Br]), 325.8
C-C: methyl radical ([CH3]) + C[CH]c1ccc(Br)nc1, 321.1

CC(C)c1ccc(C#N)cn1:

C-C: CC(C)c1cc[c]cn1 + [C]#N, 559.6
C-H: CC(C)c1c[c]c(C#N)cn1 + hydrogen atom ([H]), 475.4
C-H: CC(C)c1[c]cc(C#N)cn1 + hydrogen atom ([H]), 474.5
C-H: CC(C)c1ccc(C#N)[c]n1 + hydrogen atom ([H]), 452.0
C-H: [CH2]C(C)c1ccc(C#N)cn1 + hydrogen atom ([H]), 427.6
C-C: isopropyl radical (C[CH]C) + N#Cc1cc[c]nc1, 415.9
C-H: C[C](C)c1ccc(C#N)cn1 + hydrogen atom ([H]), 356.8
C-C: methyl radical ([CH3]) + C[CH]c1ccc(C#N)cn1, 318.9

CC(C)c1ccc(C(=O)O)cn1:

C-H: CC(C)c1c[c]c(C(=O)O)cn1 + hydrogen atom ([H]), 473.9
C-H: CC(C)c1[c]cc(C(=O)O)cn1 + hydrogen atom ([H]), 473.5
O-H: CC(C)c1ccc(C([O])=O)cn1 + hydrogen atom ([H]), 460.9
C-O: CC(C)c1ccc([C]=O)cn1 + hydroxyl radical ([OH]), 459.2
C-H: CC(C)c1ccc(C(=O)O)[c]n1 + hydrogen atom ([H]), 450.9
C-C: CC(C)c1cc[c]cn1 + O=[C]O, 449.3
C-H: [CH2]C(C)c1ccc(C(=O)O)cn1 + hydrogen atom ([H]), 428.4
C-C: isopropyl radical (C[CH]C) + O=C(O)c1cc[c]nc1, 413.2
C-H: C[C](C)c1ccc(C(=O)O)cn1 + hydrogen atom ([H]), 357.6
C-C: methyl radical ([CH3]) + C[CH]c1ccc(C(=O)O)cn1, 319.4

CC(C)c1ccc(C(=O)O)nc1:

C-H: CC(C)c1c[c]c(C(=O)O)nc1 + hydrogen atom ([H]), 483.2
C-O: CC(C)c1ccc([C]=O)nc1 + hydroxyl radical ([OH]), 472.3
O-H: CC(C)c1ccc(C([O])=O)nc1 + hydrogen atom ([H]), 471.6
C-H: CC(C)c1[c]cc(C(=O)O)nc1 + hydrogen atom ([H]), 468.7
C-H: CC(C)c1[c]nc(C(=O)O)cc1 + hydrogen atom ([H]), 452.9
C-C: CC(C)c1cc[c]nc1 + O=[C]O, 432.6
C-C: isopropyl radical (C[CH]C) + O=C(O)c1cc[c]cn1, 431.3
C-H: [CH2]C(C)c1ccc(C(=O)O)nc1 + hydrogen atom ([H]), 426.0
C-H: C[C](C)c1ccc(C(=O)O)nc1 + hydrogen atom ([H]), 360.9
C-C: methyl radical ([CH3]) + C[CH]c1ccc(C(=O)O)nc1, 318.7